**Heats of reaction (computed, gas phase, 298.15 K, ±0.6 kcal/mol)**

| reaction | type | reaction enthalpy (kcal/mol) |
| --- | --- | --- |
| O=C(CO)N=CBr + C (methane) -> CCO (ethanol) + O=CN=CBr | exchange of groups with methane | 11.0 |
| O=C(CO)N=CBr + Cl (hydrogen chloride) -> O=C(CO)N=CCl + Br (hydrogen bromide) | exchange of bromine for chlorine | 1.1 |
| O=C(CO)N=CBr -> O=CC(=O)N=CBr + [H][H] (hydrogen) | loss of hydrogen from the alcohol | 25.2 |
| O=C(CO)N=CBr + [H][H] (hydrogen) -> O=C(CO)NCBr | hydrogenation of the C=N bond | -34.3 |
| O=C(CO)N=CCCl + ClCl (chlorine) -> O=C(N=CCCl)C(O)Cl + Cl (hydrogen chloride) | chlorination of a saturated carbon | -30.9 |
| O=C(CO)N=CCCl + C (methane) -> CC(=O)N=CCCl + CO (methanol) | exchange of groups with methane | 5.7 |
| O=C(CO)N=CCCl + [H][H] (hydrogen) -> O=C(CO)NCCCl | hydrogenation of the C=N bond | -36.5 |
| O=C(CO)N=CCCl + O (water) -> O=C(CO)N=CCO + Cl (hydrogen chloride) | exchange of chlorine for hydroxyl | 2.3 |
| O=C(O)CC(=O)N=CF + ClCl (chlorine) -> O=C(O)C(Cl)C(=O)N=CF + Cl (hydrogen chloride) | chlorination of a saturated carbon | -20.5 |
| O=C(O)CC(=O)N=CF + [H][H] (hydrogen) -> O=C(O)CC(=O)NCF | hydrogenation of the C=N bond | -32.4 |
| O=C(O)CC(=O)N=CF + C (methane) -> CC(=O)N=CF + CC(=O)O (acetic acid) | exchange of groups with methane | 0.3 |
| O=C(O)CC(=O)N=CF + C (methane) -> CCC(=O)N=CF + O=CO (formic acid) | exchange of groups with methane | 7.3 |